## Computed electron affinities of radicals (isolated molecules, 298.15 K, from a machine-learned potential, ±3 kJ/mol)

radical: anion | electron affinity (kJ/mol)
- Cc1ncoc1C(C#N)=CC1(O)CCCc2sc([O])nc21: Cc1ncoc1C(C#N)=CC1(O)CCCc2sc([O-])nc21 | 296